Binding of pairs of molecules (computed, isolated molecules, best geometry found, against the relaxed molecules far apart, from a machine-learned potential, ±0.4 kJ/mol)

| pair | interaction energy (kJ/mol) | closest contact |
| --- | --- | --- |
| C/N=C/S with C#N | -25.0 | N···H 2.08 Å |
| O=C(O)NBr with S | -27.0 | O···H 2.33 Å |
| NCC([SiH3])=C=O with F | -50.4 | N···H 1.64 Å |
| C=CBr with Nc1ccccc1 | -20.3 | H···C 2.74 Å |